Calculated reaction energies (gas phase, 298.15 K, from a machine-learned potential, ±0.02 eV):

reaction	type	heat of reaction (eV)
CC=NCC + CSC = CCN=CCSC + C	reverse of the exchange of groups with methane	-0.169
CCN=CC(Cl)SC + Cl = CCN=CCSC + ClCl	reverse of the chlorination of a saturated carbon	1.158
CCN=CCS(C)=O + O = CCN=CCSC + OO	reverse of the oxidation of the sulfur atom with hydrogen peroxide	2.224
CC + CN=CCSC = CCN=CCSC + C	reverse of the exchange of groups with methane	-0.194
CCNCCSC = CCN=CCSC + [H][H]	reverse of the hydrogenation of the C=N bond	0.848
CSCC=NC(C)Cl + Cl = CCN=CCSC + ClCl	reverse of the chlorination of a saturated carbon	1.427
CC(Cl)(CO)CCl + Cl = CC(CO)CCl + ClCl	reverse of the chlorination of a saturated carbon	1.406
CC(CO)CO + Cl = CC(CO)CCl + O	reverse of the exchange of chlorine for hydroxyl	-0.245
C=C(C)CCl + O = CC(CO)CCl	reverse of the loss of water	-0.340
CCCO + CCCl = CC(CO)CCl + C	reverse of the exchange of groups with methane	-0.216
CC(C=O)CCl + [H][H] = CC(CO)CCl	reverse of the loss of hydrogen from the alcohol	-0.793
C=C(C)CO + Cl = CC(CO)CCl	reverse of the loss of hydrogen chloride	-0.607
OCC(CCl)CCl + Cl = CC(CO)CCl + ClCl	reverse of the chlorination of a saturated carbon	1.205
CC(C)(C)C1CC1Br = CC(C)(C)C1C=C1 + Br	reverse of the addition of hydrogen bromide to the C=C bond	1.719
CC(C)C + CC1C=C1 = CC(C)(C)C1C=C1 + C	reverse of the exchange of groups with methane	-0.240
CC + CC(C)C1C=C1 = CC(C)(C)C1C=C1 + C	reverse of the exchange of groups with methane	-0.234
CC(C)(C)C1CC1 = CC(C)(C)C1C=C1 + [H][H]	reverse of the hydrogenation of the C=C bond	2.307
CC(C)(C)C1(Cl)C=C1 + Cl = CC(C)(C)C1C=C1 + ClCl	reverse of the chlorination of a saturated carbon	1.488
CC(C)(C)C1C(Br)C1Br = CC(C)(C)C1C=C1 + BrBr	reverse of the addition of bromine to the C=C bond	2.074
CC(C)(C)C1CC1O = CC(C)(C)C1C=C1 + O	reverse of the addition of water to the C=C bond	1.419
CC(C)(CCl)C1C=C1 + Cl = CC(C)(C)C1C=C1 + ClCl	reverse of the chlorination of a saturated carbon	1.257
CC1OC1C(N)=O + CF = NC(=O)C1OC1CF + C	reverse of the exchange of groups with methane	-0.083
NC(=O)C(O)C(O)CF = NC(=O)C1OC1CF + O	reverse of the opening of the epoxide with water	1.181
NC(=O)C1(Cl)OC1CF + Cl = NC(=O)C1OC1CF + ClCl	reverse of the chlorination of a saturated carbon	1.162
NC(=O)C1OC1(Cl)CF + Cl = NC(=O)C1OC1CF + ClCl	reverse of the chlorination of a saturated carbon	1.315
N + O=C(O)C1OC1CF = NC(=O)C1OC1CF + O	reverse of the hydrolysis of the C(=O)-N bond	-0.188
CC1OC1CF + NC=O = NC(=O)C1OC1CF + C	reverse of the exchange of groups with methane	-0.301
CNC(=O)OCC(O)Cl + Cl = CNC(=O)OCCO + ClCl	reverse of the chlorination of a saturated carbon	1.417
CCO + CNC(=O)OC = CNC(=O)OCCO + C	reverse of the exchange of groups with methane	-0.288
CNC(=O)O + OCCO = CNC(=O)OCCO + O	reverse of the hydrolysis of the C(=O)-O bond	-0.172
CNC(=O)OCC=O + [H][H] = CNC(=O)OCCO	reverse of the loss of hydrogen from the alcohol	-0.899
CN + O=C(O)OCCO = CNC(=O)OCCO + O	reverse of the hydrolysis of the C(=O)-N bond	-0.422
CNC(=O)OC(Cl)CO + Cl = CNC(=O)OCCO + ClCl	reverse of the chlorination of a saturated carbon	1.300
C=COC(=O)NC + O = CNC(=O)OCCO	reverse of the loss of water	-0.402
CCOC(=O)NC + CO = CNC(=O)OCCO + C	reverse of the exchange of groups with methane	-0.291
CC1CNC1=O + NC=O = NC(=O)C1CNC1=O + C	reverse of the exchange of groups with methane	-0.428
N + O=C(O)C1CNC1=O = NC(=O)C1CNC1=O + O	reverse of the hydrolysis of the C(=O)-N bond	-0.197
NC(=O)C1C(=O)NC1Cl + Cl = NC(=O)C1CNC1=O + ClCl	reverse of the chlorination of a saturated carbon	1.305
NC(=O)C1(Cl)CNC1=O + Cl = NC(=O)C1CNC1=O + ClCl	reverse of the chlorination of a saturated carbon	1.087
CC + CN(C)C=CCN = CC(=CCN)N(C)C + C	reverse of the exchange of groups with methane	-0.104
CN(C)C(C)(O)CCN = CC(=CCN)N(C)C + O	reverse of the addition of water to the C=C bond	0.655
CN(C)C(C)(Br)C(Br)CN = CC(=CCN)N(C)C + BrBr	reverse of the addition of bromine to the C=C bond	1.406
CN(C)C(C)(Br)CCN = CC(=CCN)N(C)C + Br	reverse of the addition of hydrogen bromide to the C=C bond	0.883
CN(C)C1(C)CC=CCC1CN = CC(=CCN)N(C)C + C=CC=C	reverse of the Diels-Alder reaction with 1,3-butadiene	1.430
CC(=CC(N)Cl)N(C)C + Cl = CC(=CCN)N(C)C + ClCl	reverse of the chlorination of a saturated carbon	1.598
CC(C(Br)CN)N(C)C = CC(=CCN)N(C)C + Br	reverse of the addition of hydrogen bromide to the C=C bond	0.621
CC(C(Cl)CN)N(C)C = CC(=CCN)N(C)C + Cl	reverse of the addition of hydrogen chloride to the C=C bond	0.540
BrCC(Br)C1CC1C1CO1 = C=CC1CC1C1CO1 + BrBr	reverse of the addition of bromine to the C=C bond	1.310
BrCCC1CC1C1CO1 = C=CC1CC1C1CO1 + Br	reverse of the addition of hydrogen bromide to the C=C bond	0.720
CCC1CC1C1CO1 = C=CC1CC1C1CO1 + [H][H]	reverse of the hydrogenation of the C=C bond	1.287
CC(Br)C1CC1C1CO1 = C=CC1CC1C1CO1 + Br	reverse of the addition of hydrogen bromide to the C=C bond	0.882
C=CC(C)CC1CO1 = C=CC1CC1C1CO1 + [H][H]	reverse of the opening of the three-membered ring with hydrogen	1.494
C=CCC(C)C1CO1 = C=CC1CC1C1CO1 + [H][H]	reverse of the opening of the three-membered ring with hydrogen	1.526
OCCC1CC1C1CO1 = C=CC1CC1C1CO1 + O	reverse of the addition of water to the C=C bond	0.426
C1=CCC(C2CC2C2CO2)CC1 = C=CC1CC1C1CO1 + C=CC=C	reverse of the Diels-Alder reaction with 1,3-butadiene	1.719
CN(C)CN=CC(C)(O)C#N = CC(=O)C=NCN(C)C + C#N	reverse of the addition of hydrogen cyanide to the carbonyl group	0.509
CN(C)CN=CC(C)(O)O = CC(=O)C=NCN(C)C + O	reverse of the hydration of the carbonyl group	0.273
CC(C=NCN(C)C)=NO + O = CC(=O)C=NCN(C)C + NO	reverse of the oxime formation	0.508
CC + CN(C)CN=CC=O = CC(=O)C=NCN(C)C + C	reverse of the exchange of groups with methane	-0.451
CC(=O)CNCN(C)C = CC(=O)C=NCN(C)C + [H][H]	reverse of the hydrogenation of the C=N bond	1.012
CN=C(C)C=NCN(C)C + O = CC(=O)C=NCN(C)C + CN	reverse of the imine formation with methylamine	0.156
CC(O)C=NCN(C)C = CC(=O)C=NCN(C)C + [H][H]	reverse of the hydrogenation of the C=O bond	0.724
COC(C)(O)C=NCN(C)C = CC(=O)C=NCN(C)C + CO	reverse of the addition of methanol to the carbonyl group	0.449
CC(O)(C#N)c1cnns1 = CC(=O)c1cnns1 + C#N	reverse of the addition of hydrogen cyanide to the carbonyl group	0.301
CC(O)(O)c1cnns1 = CC(=O)c1cnns1 + O	reverse of the hydration of the carbonyl group	0.184
CC(O)c1cnns1 = CC(=O)c1cnns1 + [H][H]	reverse of the hydrogenation of the C=O bond	0.599
CN=C(C)c1cnns1 + O = CC(=O)c1cnns1 + CN	reverse of the imine formation with methylamine	0.112
O=C(CCl)c1cnns1 + Cl = CC(=O)c1cnns1 + ClCl	reverse of the chlorination of a saturated carbon	1.002
CC(=O)c1snnc1[N+](=O)[O-] + O = CC(=O)c1cnns1 + O[N+](=O)[O-]	reverse of the nitration of the aromatic ring with nitric acid	0.795
CC(=NO)c1cnns1 + O = CC(=O)c1cnns1 + NO	reverse of the oxime formation	0.532
CC(=O)c1snnc1Cl + Cl = CC(=O)c1cnns1 + ClCl	reverse of the chlorination of the aromatic ring	1.098
CCC#N + CN=C(C)OC = CN=C(CCC#N)OC + C	reverse of the exchange of groups with methane	-0.051
CCCC#N + CN=COC = CN=C(CCC#N)OC + C	reverse of the exchange of groups with methane	-0.207
CN=C(OC)C(Cl)CC#N + Cl = CN=C(CCC#N)OC + ClCl	reverse of the chlorination of a saturated carbon	1.136
CN=C(CC(Cl)C#N)OC + Cl = CN=C(CCC#N)OC + ClCl	reverse of the chlorination of a saturated carbon	1.041
CN=C(CCC(N)=O)OC = CN=C(CCC#N)OC + O	reverse of the addition of water to the C≡N bond	0.799
CNC(CCC#N)OC = CN=C(CCC#N)OC + [H][H]	reverse of the hydrogenation of the C=N bond	0.625
CN=CCOCBr + O = O=CCOCBr + CN	reverse of the imine formation with methylamine	0.256
OC(O)COCBr = O=CCOCBr + O	reverse of the hydration of the carbonyl group	0.376
OCCOCBr = O=CCOCBr + [H][H]	reverse of the hydrogenation of the C=O bond	0.905
O=CCOCCl + Br = O=CCOCBr + Cl	reverse of the exchange of bromine for chlorine	-0.075
CC=O + COCBr = O=CCOCBr + C	reverse of the exchange of groups with methane	-0.070
O=C(O)COCBr + O = O=CCOCBr + OO	reverse of the oxidation of the C(=O)-H group with hydrogen peroxide	3.837
COC(O)COCBr = O=CCOCBr + CO	reverse of the addition of methanol to the carbonyl group	0.625
ON=CCOCBr + O = O=CCOCBr + NO	reverse of the oxime formation	0.597